Vibrations (computed, isolated molecules, harmonic):

C=C/C=C\CO[C@@H](C=C)[C@@H]1CO1, C10H14O2

Harmonic vibrations (cm^-1): 26, 54, 76, 94, 118, 139, 166, 191, 250, 269, 320, 360, 370, 381, 486, 518, 588, 613, 639, 694, 814, 854, 869, 915, 929, 935, 955, 967, 988, 993, 1010, 1020, 1038, 1059, 1090, 1102, 1150, 1152, 1163, 1188, 1198, 1271, 1279, 1291, 1309, 1323, 1336, 1373, 1384, 1413, 1447, 1448, 1479, 1514, 1532, 1640, 1695, 1700, 2992, 3072, 3110, 3121, 3142, 3145, 3146, 3154, 3167, 3170, 3186, 3208, 3242, 3258
Zero-point energy: 576 kJ/mol
Entropy at 298.15 K (vibrations below 60 cm^-1 counted as 60): 470.9 J/(mol K)
Rotational constants (GHz): 1.204, 0.654, 0.506

O=C(NB(O)O)C1CCC1, C5H10BNO3

Harmonic vibrations (cm^-1): 7, 80, 106, 135, 195, 242, 291, 324, 392, 484, 512, 598, 640, 679, 726, 740, 798, 823, 823, 880, 916, 943, 957, 975, 1027, 1052, 1074, 1136, 1140, 1197, 1214, 1251, 1258, 1265, 1284, 1285, 1364, 1423, 1455, 1481, 1492, 1517, 1550, 1730, 3070, 3072, 3075, 3079, 3125, 3138, 3147, 3606, 3637, 3883
Zero-point energy: 432 kJ/mol
Entropy at 298.15 K (vibrations below 60 cm^-1 counted as 60): 409.4 J/(mol K)
Rotational constants (GHz): 3.764, 0.624, 0.582

C[Si](C)(C)COCOC[N+](=O)[O-], C6H15NO4Si

Harmonic vibrations (cm^-1): 26, 49, 57, 68, 107, 116, 134, 143, 158, 172, 188, 202, 215, 254, 283, 294, 326, 432, 477, 572, 608, 636, 678, 689, 695, 716, 719, 730, 787, 826, 866, 882, 888, 909, 954, 972, 1098, 1139, 1182, 1214, 1247, 1288, 1291, 1295, 1298, 1322, 1354, 1381, 1410, 1440, 1456, 1461, 1462, 1467, 1471, 1479, 1483, 1492, 1518, 1630, 2993, 3028, 3028, 3030, 3041, 3069, 3080, 3110, 3110, 3111, 3112, 3113, 3116, 3120, 3156
Zero-point energy: 574 kJ/mol
Entropy at 298.15 K (vibrations below 60 cm^-1 counted as 60): 530.0 J/(mol K)
Rotational constants (GHz): 1.218, 0.512, 0.438